# Conformers (computed, gas phase, atoms numbered as in the SMILES, hydrogens last, machine-learned potential, ±0.4 kJ/mol)

## O=C1OC[C@H](c2ccccc2)[C@@H]1C(F)(F)F

conformer	shape	relative energy (kJ/mol)
1	C4-C5-C6-C7 143°; C5-C12-C13-F14 169°	0.00
2	C4-C5-C6-C7 145°; C5-C12-C13-F14 -174°	3.08

## O=C1OC[C@H](c2ccccc2)[C@H]1C1CCC1

conformer	shape	relative energy (kJ/mol)
1	C4-C5-C6-C7 -61°; C5-C12-C13-C14 -69°	0.00
2	C4-C5-C6-C7 121°; C5-C12-C13-C14 178°	0.74
3	C4-C5-C6-C7 -65°; C5-C12-C13-C14 -57°	2.60
4	C4-C5-C6-C7 -39°; C5-C12-C13-C14 -177°	4.56

## O=C1OC[C@H](c2ccccc2)[C@H]1c1ccncc1

conformer	shape	relative energy (kJ/mol)
1	C4-C5-C6-C7 126°; C5-C12-C13-C14 -89°	0.00
2	C4-C5-C6-C7 108°; C5-C12-C13-C14 -9°	3.72
3	C4-C5-C6-C7 61°; C5-C12-C13-C14 177°	4.64